Calculated isomers (isolated molecules, 298.15 K, machine-learned potential, ±0.9 kJ/mol)

C7H12O2S

isomer: enthalpy above the lowest of these (kJ/mol)
CC(=O)[C@H]1CCC[C@@H](S)O1: 0.0
CC(=O)[C@H]1CCC[C@H](S)O1: 5.9

C9H11NOS

CC(=O)N/C(C)=C/c1cccs1: 7.0
CC(=O)N/C(C)=C\c1cccs1: 0.0